# Calculated bond strengths (isolated molecules, 298.15 K, some bonds left out, from a machine-learned potential, ±0.02 eV)

## COCC(C)=NO

bond: radicals formed; bond dissociation enthalpy (eV)
C-O: [CH3] + CC(C[O])=NO; 3.653
C-O: C[O] + [CH2]C(C)=NO; 3.107
C-C: [CH2]OC + C[C]=NO; 4.009
C-C: COC[C]=NO + [CH3]; 4.300
N-O: COCC(C)=[N] + [OH]; 2.699
C-H: [CH2]OCC(C)=NO + [H]; 4.180
C-H: CO[CH]C(C)=NO + [H]; 3.589
C-H: [CH2]C(COC)=NO + [H]; 3.878

## COCC(CC(C)=O)=NO

C-O: [CH3] + CC(=O)CC(C[O])=NO; 3.641
C-O: C[O] + [CH2]C(CC(C)=O)=NO; 3.176
C-C: [CH2]OC + CC(=O)C[C]=NO; 4.087
C-C: COC[C]=NO + [CH2]C(C)=O; 4.032
C-C: [CH2]C(COC)=NO + C[C]=O; 3.082
C-C: COCC(C[C]=O)=NO + [CH3]; 3.696
N-O: COCC(=[N])CC(C)=O + [OH]; 2.735
C-H: [CH2]OCC(CC(C)=O)=NO + [H]; 4.187
C-H: CO[CH]C(CC(C)=O)=NO + [H]; 3.606
C-H: COCC([CH]C(C)=O)=NO + [H]; 3.772
C-H: [CH2]C(=O)CC(COC)=NO + [H]; 4.209
O-H: COCC(CC(C)=O)=N[O] + [H]; 3.712

## COCC(CCF)=NO

C-O: [CH3] + [O]CC(CCF)=NO; 3.636
C-O: C[O] + [CH2]C(CCF)=NO; 3.133
C-C: [CH2]OC + ON=[C]CCF; 4.031
C-C: COC[C]=NO + [CH2]CF; 4.294
C-C: [CH2]C(COC)=NO + [CH2]F; 3.432
C-F: [CH2]CC(COC)=NO + [F]; 4.918
N-O: COCC(=[N])CCF + [OH]; 2.733
C-H: [CH2]OCC(CCF)=NO + [H]; 4.172
C-H: CO[CH]C(CCF)=NO + [H]; 3.580
C-H: COCC([CH]CF)=NO + [H]; 3.831
C-H: COCC(C[CH]F)=NO + [H]; 4.335
O-H: COCC(CCF)=N[O] + [H]; 3.687

## COCCC(=NO)OC(C)=O

C-O: [CH3] + CC(=O)OC(CC[O])=NO; 3.669
C-O: C[O] + [CH2]CC(=NO)OC(C)=O; 3.770
C-C: [CH2]OC + [CH2]C(=NO)OC(C)=O; 3.285
C-C: [CH2]COC + CC(=O)O[C]=NO; 4.524
N-O: COCCC(=[N])OC(C)=O + [OH]; 2.813
C-O: COCC[C]=NO + CC([O])=O; 4.123
C-O: COCCC([O])=NO + C[C]=O; 2.871
C-C: COCCC(=NO)O[C]=O + [CH3]; 4.150
C-H: [CH2]OCCC(=NO)OC(C)=O + [H]; 4.215
C-H: CO[CH]CC(=NO)OC(C)=O + [H]; 4.115
C-H: COC[CH]C(=NO)OC(C)=O + [H]; 3.899
O-H: COCCC(=N[O])OC(C)=O + [H]; 3.793
C-H: [CH2]C(=O)OC(CCOC)=NO + [H]; 4.292

## COCCC(=NO)SC

C-O: [CH3] + CSC(CC[O])=NO; 3.621
C-O: C[O] + [CH2]CC(=NO)SC; 3.738
C-C: [CH2]OC + [CH2]C(=NO)SC; 3.329
C-C: [CH2]COC + CS[C]=NO; 4.153
N-O: COCCC(=[N])SC + [OH]; 2.614
C-S: COCC[C]=NO + C[S]; 3.503
C-S: COCCC([S])=NO + [CH3]; 2.987
C-H: [CH2]OCCC(=NO)SC + [H]; 4.178
C-H: CO[CH]CC(=NO)SC + [H]; 4.129
C-H: COC[CH]C(=NO)SC + [H]; 3.962
O-H: COCCC(=N[O])SC + [H]; 3.713
C-H: [CH2]SC(CCOC)=NO + [H]; 4.142

## COc1ccc(C(CC(=O)O)=NO)cc1

C-O: [CH3] + [O]c1ccc(C(CC(=O)O)=NO)cc1; 2.775
C-O: C[O] + O=C(O)CC(=NO)c1cc[c]cc1; 4.462
C-C: COc1cc[c]cc1 + O=C(O)C[C]=NO; 4.935
C-C: COc1ccc([C]=NO)cc1 + [CH2]C(=O)O; 3.896
C-C: [CH2]C(=NO)c1ccc(OC)cc1 + O=[C]O; 3.462
C-O: COc1ccc(C(C[C]=O)=NO)cc1 + [OH]; 4.738
N-O: COc1ccc(C(=[N])CC(=O)O)cc1 + [OH]; 2.754
C-H: [CH2]Oc1ccc(C(CC(=O)O)=NO)cc1 + [H]; 4.252
C-H: COc1[c]cc(C(CC(=O)O)=NO)cc1 + [H]; 4.902
C-H: COc1c[c]c(C(CC(=O)O)=NO)cc1 + [H]; 4.889
C-H: COc1ccc(C([CH]C(=O)O)=NO)cc1 + [H]; 3.814
O-H: COc1ccc(C(CC([O])=O)=NO)cc1 + [H]; 4.768
O-H: COc1ccc(C(CC(=O)O)=N[O])cc1 + [H]; 3.650

## COc1ccc(CC(=NO)c2ccco2)cc1

C-O: [CH3] + [O]c1ccc(CC(=NO)c2ccco2)cc1; 2.759
C-O: C[O] + ON=C(Cc1cc[c]cc1)c1ccco1; 4.409
C-C: COc1cc[c]cc1 + [CH2]C(=NO)c1ccco1; 3.991
C-C: [CH2]c1ccc(OC)cc1 + ON=[C]c1ccco1; 3.670
N-O: COc1ccc(CC(=[N])c2ccco2)cc1 + [OH]; 2.760
C-C: COc1ccc(C[C]=NO)cc1 + [c]1ccco1; 5.223
C-H: [CH2]Oc1ccc(CC(=NO)c2ccco2)cc1 + [H]; 4.225
C-H: COc1[c]cc(CC(=NO)c2ccco2)cc1 + [H]; 4.873
C-H: COc1c[c]c(CC(=NO)c2ccco2)cc1 + [H]; 4.892
C-H: COc1ccc([CH]C(=NO)c2ccco2)cc1 + [H]; 3.599
O-H: COc1ccc(CC(=N[O])c2ccco2)cc1 + [H]; 3.641
C-H: COc1ccc(CC(=NO)c2[c]cco2)cc1 + [H]; 5.201
C-H: COc1ccc(CC(=NO)c2c[c]co2)cc1 + [H]; 5.203
C-H: COc1ccc(CC(=NO)c2cc[c]o2)cc1 + [H]; 5.186

## COc1ccc(CC(=NO)c2ccncc2)cc1

C-O: [CH3] + [O]c1ccc(CC(=NO)c2ccncc2)cc1; 2.792
C-O: C[O] + ON=C(Cc1cc[c]cc1)c1ccncc1; 4.420
C-C: COc1cc[c]cc1 + [CH2]C(=NO)c1ccncc1; 3.969
C-C: [CH2]c1ccc(OC)cc1 + ON=[C]c1ccncc1; 3.614
N-O: COc1ccc(CC(=[N])c2ccncc2)cc1 + [OH]; 2.731
C-C: COc1ccc(C[C]=NO)cc1 + [c]1ccncc1; 4.789
C-H: [CH2]Oc1ccc(CC(=NO)c2ccncc2)cc1 + [H]; 4.232
C-H: COc1[c]cc(CC(=NO)c2ccncc2)cc1 + [H]; 4.876
C-H: COc1c[c]c(CC(=NO)c2ccncc2)cc1 + [H]; 4.871
C-H: COc1ccc([CH]C(=NO)c2ccncc2)cc1 + [H]; 3.585
O-H: COc1ccc(CC(=N[O])c2ccncc2)cc1 + [H]; 3.622
C-H: COc1ccc(CC(=NO)c2[c]cncc2)cc1 + [H]; 4.885
C-H: COc1ccc(CC(=NO)c2c[c]ncc2)cc1 + [H]; 4.657